Computed positions (Å), relaxed molecules. Atoms in the order of the SMILES, hydrogens last

Positions:
C1 1.444 -0.924 -1.294
N2 -0.002 -1.072 -1.438
C3 -0.449 -2.315 -0.826
C4 -0.754 0.099 -0.951
C5 -0.700 1.199 -2.022
O6 -0.899 2.361 -1.804
O7 -0.471 0.720 -3.251
C8 -0.394 0.575 0.435
C9 0.635 1.489 0.662
C10 0.990 1.842 1.957
C11 0.322 1.288 3.045
C12 -0.711 0.384 2.829
C13 -1.065 0.033 1.531
H14 1.928 -1.755 -1.803
H15 1.762 -0.918 -0.246
H16 1.772 0.003 -1.761
H17 -0.244 -2.350 0.250
H18 0.071 -3.146 -1.301
H19 -1.519 -2.439 -0.987
H20 -1.804 -0.209 -0.940
H21 -0.307 -0.236 -3.113
H22 1.142 1.948 -0.175
H23 1.784 2.557 2.118
H24 0.598 1.567 4.052
H25 -1.245 -0.042 3.667
H26 -1.881 -0.660 1.367

Bonds of each atom but hydrogen, with their lengths:
C1: N2 1.461, H14 1.088, H15 1.095, H16 1.089
N2: C1 1.461, C3 1.456, C4 1.474
C3: N2 1.456, H17 1.096, H18 1.089, H19 1.089
C4: N2 1.474, C5 1.536, C8 1.509, H20 1.094
C5: C4 1.536, O6 1.199, O7 1.339
O6: C5 1.199
O7: C5 1.339, H21 0.980
C8: C4 1.509, C9 1.395, C13 1.395
C9: C8 1.395, C10 1.388, H22 1.081
C10: C9 1.388, C11 1.392, H23 1.081
C11: C10 1.392, C12 1.390, H24 1.081
C12: C11 1.390, C13 1.390, H25 1.081
C13: C8 1.395, C12 1.390, H26 1.083

Double bond: C5=O6
Aromatic bonds: C8:C9, C8:C13, C9:C10, C10:C11, C11:C12, C12:C13

SMILES: CN(C)[C@H](C(=O)O)c1ccccc1

---

Positions:
O1 1.650 0.632 2.683
C2 0.892 0.746 1.760
C3 1.249 0.402 0.333
C4 0.140 -0.322 -0.426
C5 0.530 -0.551 -1.861
C6 1.393 -1.727 -2.210
C7 -0.060 -1.714 -2.606
C8 -1.146 0.481 -0.299
C9 -1.537 0.655 1.154
N10 -0.423 1.269 1.894
N11 -0.771 1.686 3.208
O12 -0.011 2.450 3.747
O13 -1.830 1.268 3.643
H14 1.469 1.347 -0.172
H15 2.165 -0.182 0.369
H16 -0.017 -1.302 0.041
H17 0.694 0.354 -2.433
H18 1.682 -2.384 -1.403
H19 2.131 -1.610 -2.988
H20 -0.731 -2.363 -2.060
H21 -0.302 -1.585 -3.649
H22 -1.962 -0.023 -0.817
H23 -1.012 1.460 -0.767
H24 -2.393 1.318 1.255
H25 -1.802 -0.303 1.603

Bonds of each atom but hydrogen, with their lengths:
O1: C2 1.200
C2: O1 1.200, C3 1.511, N10 1.422
C3: C2 1.511, C4 1.526, H14 1.094, H15 1.087
C4: C3 1.526, C5 1.505, C8 1.521, H16 1.097
C5: C4 1.505, C6 1.500, C7 1.502, H17 1.083
C6: C5 1.500, C7 1.506, H18 1.080, H19 1.079
C7: C5 1.502, C6 1.506, H20 1.081, H21 1.078
C8: C4 1.521, C9 1.515, H22 1.090, H23 1.093
C9: C8 1.515, N10 1.472, H24 1.087, H25 1.091
N10: C2 1.422, C9 1.472, N11 1.422
N11: N10 1.422, O12 1.205, O13 1.219
O12: N11 1.205
O13: N11 1.219

Double bonds: O1=C2, N11=O12

SMILES: O=C1C[C@H](C2CC2)CCN1[N+](=O)[O-]